## Computed electron affinities of radicals (isolated molecules, 298.15 K, ±0.5 kcal/mol)

| radical | anion | electron affinity (kcal/mol) |
| --- | --- | --- |
| [O]C(=O)C1=NOCC1 | O=C([O-])C1=NOCC1 | 89.6 |
| CC(C)C1CC1C[O] | CC(C)C1CC1C[O-] | 44.5 |
| O=C(O)[CH]CC(=O)S | O=C(O)[CH-]CC(=O)S | 59.2 |
| O=C(S)[CH]CC(=O)O | O=C(S)[CH-]CC(=O)O | 67.5 |
| O=C(O)CCC(=O)[S] | O=C(O)CCC(=O)[S-] | 82.8 |
| O=C[CH]C(S)CF | O=C[CH-]C(S)CF | 54.2 |
| O=CCC([S])CF | O=CCC([S-])CF | 63.6 |
| [CH2]S(=O)C(C)=[N+]=[N-] | [CH2-]S(=O)C(C)=[N+]=[N-] | 47.3 |
| [O]C(=O)N(CO)C(F)F | O=C([O-])N(CO)C(F)F | 101.2 |
| [NH]N1CCCCC1=O | [NH-]N1CCCCC1=O | 19.2 |
| NN1CCC[CH]C1=O | NN1CCC[CH-]C1=O | 34.2 |